A relaxed molecule: computed positions (Å); atoms in no particular order

atom x y z
H1 0.42 -3.13 -1.46
O2 -1.48 -1.02 2.01
H3 -1.29 1.61 -1.54
H4 -0.20 3.02 -1.54
O5 0.06 -1.48 -0.37
H6 1.35 -3.05 0.07
H7 1.82 -2.03 -1.30
F8 0.66 1.22 -1.82
C9 -0.17 1.89 0.30
O10 1.72 -0.55 0.84
C11 -0.41 0.50 0.81
C12 -0.32 1.99 -1.20
N13 -1.41 0.31 1.59
C14 0.98 -2.49 -0.79
H15 -2.24 -1.00 2.60
C16 0.58 -0.57 0.45
H17 -0.89 2.56 0.77
H18 0.83 2.20 0.58

Bonds of each atom but hydrogen, with their lengths:
O2: N13 1.40, H15 0.96
O5: C14 1.43, C16 1.33
F8: C12 1.39
C9: C11 1.50, C12 1.51, H17 1.09, H18 1.08
O10: C16 1.21
C11: C9 1.50, N13 1.28, C16 1.50
C12: H3 1.10, H4 1.09, F8 1.39, C9 1.51
N13: O2 1.40, C11 1.28
C14: H1 1.08, O5 1.43, H6 1.09, H7 1.09
C16: O5 1.33, O10 1.21, C11 1.50

Double bonds: O10=C16, C11=N13

C11=N13 Z: C16 and O2 on the same side

SMILES: COC(=O)/C(CCF)=N\O

Atoms in the order of the SMILES: C14, O5, C16, O10, C11, C9, C12, F8, N13, O2